Electron affinities of radicals, calculated (isolated molecules, 298.15 K, ±0.5 kcal/mol)

radical: anion, electron affinity (kcal/mol)
- C=CCSC=C[NH]: C=CCSC=C[NH-], 36.8
- C=CCSC=C[N]C(C)=O: C=CCSC=C[N-]C(C)=O, 58.6
- [CH2]C(=O)NC=CSCC=C: C=CCSC=CNC([CH2-])=O, 48.9
- C=CCSC=C[O]: C=CCSC=C[O-], 46.5
- C=CCSC=C[S]: C=CCSC=C[S-], 52.2
- [CH2]S(=O)(=O)C=CSCC=C: C=CCSC=CS([CH2-])(=O)=O, 54.7
- [CH2]S(=O)C=CSCC=C: C=CCSC=CS([CH2-])=O, 45.9